Conformers of COC(=O)N[C@]1(N(C)[C@H](C(N)=O)S(=O)(=O)CO)CC[C@@H](C=O)C1, computed (gas phase, atoms numbered as in the SMILES, hydrogens last, ±0.1 kcal/mol)

conformer: shape | energy above the lowest (kcal/mol)
1: C1-O2-C3-O4 0°; O2-C3-N5-C6 -177°; C3-N5-C6-N7 -58°; N5-C6-N7-C8 -68°; C6-N7-C9-C10 -140°; hydrogen bond N11-H···O4 1.94 Å; hydrogen bond O17-H···O12 1.97 Å | 0.00
2: C1-O2-C3-O4 1°; O2-C3-N5-C6 -173°; C3-N5-C6-N7 -90°; N5-C6-N7-C8 -173°; C6-N7-C9-C10 82°; hydrogen bond N5-H···O15 2.02 Å; hydrogen bond N11-H···O4 2.27 Å; hydrogen bond O17-H···O12 1.95 Å | 3.22
3: C1-O2-C3-O4 1°; O2-C3-N5-C6 -175°; C3-N5-C6-N7 62°; N5-C6-N7-C8 -176°; C6-N7-C9-C10 -149°; hydrogen bond N11-H···O4 2.23 Å | 7.40
4: C1-O2-C3-O4 0°; O2-C3-N5-C6 -165°; C3-N5-C6-N7 90°; N5-C6-N7-C8 -49°; C6-N7-C9-C10 -68°; hydrogen bond N5-H···O12 2.06 Å; hydrogen bond N11-H···O14 2.13 Å | 10.42
5: C1-O2-C3-O4 4°; O2-C3-N5-C6 165°; C3-N5-C6-N7 -106°; N5-C6-N7-C8 -45°; C6-N7-C9-C10 87°; hydrogen bond O17-H···O12 1.98 Å | 11.94